Calculated geometry (gas phase, Å, at the energy minimum)

14
C3H6N4O
H -1.676 -0.634 0.443
H 0.345 2.067 1.870
N 1.315 -1.036 -1.108
C -0.130 1.455 1.108
O 0.314 -0.428 -2.901
N -0.635 -0.389 -1.929
C -0.611 -0.851 0.521
H 0.966 -0.191 1.607
H -1.186 1.720 1.072
H 0.313 1.704 0.136
N -0.007 0.053 1.480
H -0.501 -1.872 0.882
N 1.514 -0.837 -2.329
C -0.019 -0.764 -0.851

Structure: CNCc1nnon1